Geometry, calculated (isolated molecules, Å, at the energy minimum):

**Cc1nnc2nc(Cc3nnsn3)c(Br)cc2n1, C9H6BrN7S**

Rotational constants (GHz): 0.630, 0.172, 0.148

24
Cc1nnc2nc(Cc3nnsn3)c(Br)cc2n1
C -3.674 3.062 -0.950
C -2.404 2.297 -0.791
N -1.271 3.074 -0.708
N -0.115 2.512 -0.564
C -0.061 1.153 -0.500
N 1.173 0.613 -0.340
C 1.273 -0.691 -0.272
C 2.654 -1.253 -0.082
C 2.820 -1.929 1.244
N 2.018 -1.591 2.301
N 2.318 -2.270 3.362
S 3.571 -3.286 3.007
N 3.736 -2.854 1.459
C 0.126 -1.543 -0.379
Br 0.338 -3.413 -0.309
C -1.121 -1.018 -0.537
C -1.231 0.390 -0.595
N -2.437 0.986 -0.745
H -3.790 3.761 -0.125
H -3.642 3.646 -1.868
H -4.517 2.379 -0.979
H 3.352 -0.421 -0.152
H 2.894 -1.974 -0.862
H -2.007 -1.630 -0.615

**N=C=NCBr, C2H3BrN2**

Rotational constants (GHz): 7.276, 1.797, 1.460

8
N=C=NCBr
N -1.642 1.134 -1.048
C -0.866 0.718 -0.200
N -0.246 0.265 0.745
C 0.761 -0.740 0.723
Br 1.290 -1.335 -1.066
H -1.376 1.957 -1.570
H 0.411 -1.630 1.233
H 1.668 -0.369 1.185

**CC[C@@H]1CN(CC)[C@@H]2CC[C@@H]([C@](O)(/C(Cl)=N\O)[C@H]3CCSC3)[C@@H]12, C17H29ClN2O2S**

Rotational constants (GHz): 0.305, 0.166, 0.128

52
CC[C@@H]1CN(CC)[C@@H]2CC[C@@H]([C@](O)(/C(Cl)=N\O)[C@H]3CCSC3)[C@@H]12
C -3.485 0.120 1.023
C -2.478 0.165 -0.118
C -1.138 0.756 0.302
C -1.214 2.291 0.573
N -0.154 2.927 -0.239
C 0.373 4.139 0.361
C -0.651 5.259 0.369
C 0.828 1.873 -0.399
C 1.846 1.883 -1.517
C 2.199 0.381 -1.607
C 0.934 -0.433 -1.159
C 1.273 -1.474 -0.075
O 1.663 -0.723 1.062
C 2.431 -2.367 -0.549
Cl 2.473 -2.796 -2.229
N 3.394 -2.907 0.092
O 3.359 -2.658 1.475
C 0.055 -2.356 0.284
C -0.610 -3.147 -0.843
C -1.769 -3.888 -0.190
S -1.165 -4.426 1.448
C 0.330 -3.388 1.375
C -0.046 0.695 -0.764
H -3.665 1.116 1.428
H -3.117 -0.508 1.836
H -4.442 -0.284 0.696
H -2.873 0.760 -0.947
H -2.330 -0.845 -0.510
H -0.791 0.269 1.215
H -1.053 2.494 1.642
H -2.190 2.698 0.305
H 0.722 3.944 1.390
H 1.243 4.443 -0.223
H -0.994 5.460 -0.645
H -1.517 4.998 0.976
H -0.218 6.170 0.779
H 1.343 1.658 0.552
H 1.369 2.235 -2.434
H 2.728 2.494 -1.329
H 3.019 0.167 -0.920
H 2.527 0.095 -2.604
H 0.532 -0.975 -2.011
H 2.200 -1.277 1.637
H 4.172 -3.070 1.773
H -0.685 -1.662 0.682
H -0.967 -2.507 -1.650
H 0.093 -3.866 -1.266
H -2.080 -4.759 -0.761
H -2.627 -3.230 -0.054
H 0.489 -2.931 2.348
H 1.190 -4.010 1.129
H -0.525 0.995 -1.705

**O=C[C@@H]1CCSCO1, C5H8O2S**

Rotational constants (GHz): 3.966, 1.123, 0.925

16
O=C[C@@H]1CCSCO1
O 1.086 -2.634 1.184
C 0.047 -2.083 0.923
C -0.031 -0.837 0.069
C 0.984 0.208 0.511
C 0.907 1.458 -0.353
S -0.743 2.198 -0.276
C -1.624 0.686 -0.720
O -1.370 -0.386 0.153
H -0.925 -2.455 1.288
H 0.187 -1.134 -0.968
H 0.793 0.468 1.553
H 1.975 -0.243 0.447
H 1.604 2.218 -0.008
H 1.147 1.226 -1.393
H -1.352 0.405 -1.743
H -2.686 0.905 -0.669

**CC(C)(CC=O)N1CCCC1, C9H17NO**

Rotational constants (GHz): 1.359, 0.973, 0.720

28
CC(C)(CC=O)N1CCCC1
C 1.678 -0.857 -1.100
C 0.268 -0.954 -0.511
C 0.183 -2.206 0.361
C -0.745 -1.050 -1.664
C -2.152 -0.823 -1.183
O -2.901 -0.010 -1.673
N -0.132 0.208 0.298
C 0.584 0.417 1.555
C 0.116 1.803 2.023
C -0.489 2.457 0.764
C -0.091 1.511 -0.361
H 1.899 -1.753 -1.679
H 2.430 -0.774 -0.316
H 1.774 0.001 -1.764
H 0.304 -3.097 -0.255
H 0.972 -2.212 1.112
H -0.775 -2.264 0.876
H -0.534 -0.316 -2.440
H -0.682 -2.044 -2.116
H -2.492 -1.454 -0.346
H 0.345 -0.366 2.271
H 1.674 0.420 1.407
H 0.951 2.378 2.418
H -0.626 1.718 2.813
H -1.574 2.493 0.837
H -0.126 3.469 0.598
H 0.919 1.758 -0.720
H -0.778 1.548 -1.205

**C#CC/N=C(/CS)OC, C6H9NOS**

Rotational constants (GHz): 1.884, 0.873, 0.792

18
C#CC/N=C(/CS)OC
C 1.333 2.821 -1.126
C 1.034 1.730 -1.542
C 0.641 0.408 -2.034
N -0.574 -0.070 -1.374
C -0.439 -0.536 -0.200
C -1.672 -0.953 0.542
S -2.189 0.328 1.727
O 0.770 -0.595 0.399
C 0.902 -1.242 1.660
H 1.603 3.780 -0.761
H 1.474 -0.284 -1.893
H 0.431 0.476 -3.099
H -1.526 -1.856 1.130
H -2.457 -1.123 -0.185
H -2.214 1.318 0.828
H 0.670 -2.304 1.581
H 0.271 -0.771 2.411
H 1.944 -1.125 1.937